Reaction energies, computed (gas phase, 298.15 K, ±0.7 kcal/mol)

| reaction | type | reaction enthalpy (kcal/mol) |
| --- | --- | --- |
| CNS(=O)(=O)CC(=O)OC + C (methane) → CCS(=O)(=O)NC + COC=O (methyl formate) | exchange of groups with methane | 6.9 |
| CNS(=O)(=O)CC(=O)OC + C (methane) → CNS(C)(=O)=O + COC(C)=O (methyl acetate) | exchange of groups with methane | 0.9 |
| CNS(=O)(=O)CC(=O)OC + O (water) → CNS(=O)(=O)CC(=O)O + CO (methanol) | hydrolysis of the C(=O)-O bond | 5.9 |
| CNS(=O)(=O)CC(=O)OC + ClCl (chlorine) → CNS(=O)(=O)C(Cl)C(=O)OC + Cl (hydrogen chloride) | chlorination of a saturated carbon | -21.3 |
| CNS(=O)(=O)CC(=O)OC + ClCl (chlorine) → COC(=O)CS(=O)(=O)NCCl + Cl (hydrogen chloride) | chlorination of a saturated carbon | -30.6 |
| C1CC2CC(COC3CCSCOC3)CC2CCN1 + C (methane) → CC1CC2CCNCCC2C1 + COC1CCSCOC1 | exchange of groups with methane | 7.3 |
| C1CC2CC(COC3CCSCOC3)CC2CCN1 + OO (hydrogen peroxide) → O=S1CCC(OCC2CC3CCNCCC3C2)COC1 + O (water) | oxidation of the sulfur atom with hydrogen peroxide | -48.6 |
| C1CC2CC(COC3CCSCOC3)CC2CCN1 + ClCl (chlorine) → ClC1(OCC2CC3CCNCCC3C2)CCSCOC1 + Cl (hydrogen chloride) | chlorination of a saturated carbon | -34.7 |
| C1CC2CC(COC3CCSCOC3)CC2CCN1 + ClCl (chlorine) → ClC12CCNCCC1CC(COC1CCSCOC1)C2 + Cl (hydrogen chloride) | chlorination of a saturated carbon | -32.2 |
| CNC(=O)Nc1ccc(C)cc1 + O[N+](=O)[O-] (nitric acid) → CNC(=O)Nc1ccc(C)c([N+](=O)[O-])c1 + O (water) | nitration of the aromatic ring with nitric acid | -29.1 |
| CNC(=O)Nc1ccc(C)cc1 + O (water) → CNC(=O)O + Cc1ccc(N)cc1 | hydrolysis of the C(=O)-N bond | -0.5 |
| CNC(=O)Nc1ccc(C)cc1 + O (water) → CN (methylamine) + Cc1ccc(NC(=O)O)cc1 | hydrolysis of the C(=O)-N bond | 3.3 |
| CNC(=O)Nc1ccc(C)cc1 + ClCl (chlorine) → CNC(=O)Nc1ccc(C)c(Cl)c1 + Cl (hydrogen chloride) | chlorination of the aromatic ring | -30.1 |
| CNC(=O)Nc1ccc(C)cc1 + ClCl (chlorine) → Cc1ccc(NC(=O)NCCl)cc1 + Cl (hydrogen chloride) | chlorination of a saturated carbon | -30.9 |
| CNC(=O)Nc1ccc(C)cc1 + O[N+](=O)[O-] (nitric acid) → CNC(=O)Nc1ccc(C)cc1[N+](=O)[O-] + O (water) | nitration of the aromatic ring with nitric acid | -32.1 |
| CNC(=O)Nc1ccc(C)cc1 + ClCl (chlorine) → CNC(=O)Nc1ccc(C)cc1Cl + Cl (hydrogen chloride) | chlorination of the aromatic ring | -30.7 |
| CNC(=O)Nc1ccc(C)cc1 + ClCl (chlorine) → CNC(=O)Nc1ccc(CCl)cc1 + Cl (hydrogen chloride) | chlorination of a saturated carbon | -27.5 |
| CP(C)C(O)=CC(=O)Cc1ccccc1 + C (methane) → C=C(O)P(C)C + CC(=O)Cc1ccccc1 ((2-oxopropyl)benzene) | exchange of groups with methane | 15.7 |
| CP(C)C(O)=CC(=O)Cc1ccccc1 + ClCl (chlorine) → CP(C)C(O)=CC(=O)Cc1ccccc1Cl + Cl (hydrogen chloride) | chlorination of the aromatic ring | -29.8 |
| CP(C)C(O)=CC(=O)Cc1ccccc1 + O (water) → CP(C)C(O)(O)CC(=O)Cc1ccccc1 | addition of water to the C=C bond | -3.3 |
| CP(C)C(O)=CC(=O)Cc1ccccc1 + C#N (hydrogen cyanide) → CP(C)C(O)=CC(O)(C#N)Cc1ccccc1 | addition of hydrogen cyanide to the carbonyl group | -1.6 |
| CP(C)C(O)=CC(=O)Cc1ccccc1 + Cl (hydrogen chloride) → CP(C)C(O)(Cl)CC(=O)Cc1ccccc1 | addition of hydrogen chloride to the C=C bond | -4.7 |
| CP(C)C(O)=CC(=O)Cc1ccccc1 + O (water) → CP(C)C(O)C(O)C(=O)Cc1ccccc1 | addition of water to the C=C bond | 4.3 |
| CP(C)C(O)=CC(=O)Cc1ccccc1 + ClCl (chlorine) → CP(CCl)C(O)=CC(=O)Cc1ccccc1 + Cl (hydrogen chloride) | chlorination of a saturated carbon | -26.6 |
| CP(C)C(O)=CC(=O)Cc1ccccc1 + Br (hydrogen bromide) → CP(C)C(O)C(Br)C(=O)Cc1ccccc1 | addition of hydrogen bromide to the C=C bond | 1.5 |
| CC(=O)C(=O)CCC#N + [H][H] (hydrogen) → CC(=O)C(O)CCC#N | hydrogenation of the C=O bond | -20.4 |
| CC(=O)C(=O)CCC#N + C (methane) → CC(=O)CCC#N + CC=O (acetaldehyde) | exchange of groups with methane | 3.8 |
| CC(=O)C(=O)CCC#N + C (methane) → CC(C)=O (acetone) + N#CCCC=O | exchange of groups with methane | 4.5 |
| CC(=O)C(=O)CCC#N + CO (methanol) → COC(C)(O)C(=O)CCC#N | addition of methanol to the carbonyl group | -12.5 |
| CC(=O)C(=O)CCC#N + NO (hydroxylamine) → CC(=NO)C(=O)CCC#N + O (water) | oxime formation | -15.7 |
| CC(=O)C(=O)CCC#N + ClCl (chlorine) → N#CCCC(=O)C(=O)CCl + Cl (hydrogen chloride) | chlorination of a saturated carbon | -22.9 |
| CC(=O)C(=O)CCC#N + ClCl (chlorine) → CC(=O)C(=O)CC(Cl)C#N + Cl (hydrogen chloride) | chlorination of a saturated carbon | -22.7 |
| CC(=O)C(=O)CCC#N + C#N (hydrogen cyanide) → CC(=O)C(O)(C#N)CCC#N | addition of hydrogen cyanide to the carbonyl group | -13.1 |
| CCCC(=O)CC(F)(F)F + NO (hydroxylamine) → CCCC(CC(F)(F)F)=NO + O (water) | oxime formation | -12.0 |
| CCCC(=O)CC(F)(F)F + O (water) → CCCC(O)(O)CC(F)(F)F | hydration of the carbonyl group | -5.5 |
| CCCC(=O)CC(F)(F)F + C (methane) → CCCC (butane) + O=CCC(F)(F)F | exchange of groups with methane | 10.2 |
| CCCC(=O)CC(F)(F)F + CO (methanol) → CCCC(O)(CC(F)(F)F)OC | addition of methanol to the carbonyl group | -8.9 |
| CCCC(=O)CC(F)(F)F + C (methane) → CCC(F)(F)F + CCCC=O | exchange of groups with methane | 5.0 |
| CCCC(=O)CC(F)(F)F + ClCl (chlorine) → O=C(CCCCl)CC(F)(F)F + Cl (hydrogen chloride) | chlorination of a saturated carbon | -29.6 |
| CCCC(=O)CC(F)(F)F + CN (methylamine) → CCCC(CC(F)(F)F)=NC + O (water) | imine formation with methylamine | -1.0 |
| CCCC(=O)CC(F)(F)F + C#N (hydrogen cyanide) → CCCC(O)(C#N)CC(F)(F)F | addition of hydrogen cyanide to the carbonyl group | -10.1 |